Calculated bonds broken and formed (gas phase, 298.15 K, bond dissociation enthalpies in kJ/mol, from a machine-learned potential, ±1.9 kJ/mol):

FCCCCC(F)(F)F + Br -> FCCCBr + CC(F)(F)F: ΔH 11 kJ/mol
  broken: C-C in FCCCCC(F)(F)F 389, Br-H in Br 365
  formed: C-Br in FCCCBr 299, C-H in CC(F)(F)F 444

[SiH3]CCC1CCC1 + N -> NC([SiH3])CC1CCC1 + [H][H]: ΔH 89 kJ/mol
  broken: C-H in [SiH3]CCC1CCC1 409, N-H in N 449
  formed: C-N in NC([SiH3])CC1CCC1 334, H-H in [H][H] 435

COC1CCN(S)C1 + [H][H] -> COC1CCNC1 + S: ΔH -82 kJ/mol
  broken: N-S in COC1CCN(S)C1 253, H-H in [H][H] 435
  formed: N-H in COC1CCNC1 390, S-H in S 380